## Tautomeric equilibria (calculated, gas phase, 298.15 K, machine-learned potential, ±1.5 kJ/mol)

tautomer A             tautomer B             ΔH (A to B) (kJ/mol)  ΔG (A to B) (kJ/mol)  B at equilibrium (%)
CCCC=C[N+](=O)[O-]     CCCC=C=[N+]([O-])O     161                   159                   <1
CN(C)CC=C[N+](=O)[O-]  CN(C)CC=C=[N+]([O-])O  159                   155                   <1
COC(=O)CC=CBr          COC(O)=CC=CBr          91                    91                    <1
COC(=O)CC=CC#N         COC(O)=CC=CC#N         68                    70                    <1
COC(=O)CC=CC=O         COC(=O)C=CC=CO         16                    18                    <1
COC(=O)CC=CC=O         COC(O)=CC=CC=O         85                    85                    <1
COC(=O)CC=CC=O         COC(=O)C=CCC=O         8                     9                     3
COC(=O)CC=CCN          COC(O)=CC=CCN          78                    83                    <1
COC(=O)CC=CCO          COC(O)=CC=CCO          89                    84                    <1
COC(=O)CC=CF           COC(O)=CC=CF           82                    83                    <1
COC(=O)CC=CN           COC(=O)CCC=N           -5                    -6                    90
COC(=O)CC=CN           COC(O)=CC=CN           89                    90                    <1
COC(=O)CC=CN           COC(O)=CCC=N           94                    97                    <1
COC(=O)CC=CO           COC(O)=CC=CO           91                    93                    <1
COC(=O)CC=CO           COC(O)=CCC=O           73                    70                    <1
COC(=O)CC=CO           COC(=O)CCC=O           -36                   -37                   >99
COC(=O)CC=CS           COC(O)=CCC=S           105                   107                   <1
COC(=O)CC=CS           COC(=O)CCC=S           5                     3                     25
COC(=O)CC=CSC          COC(O)=CC=CSC          82                    83                    <1